# Calculated tautomers (gas phase, 298.15 K, ±0.02 eV)

tautomer A: tautomer B | ΔH (A to B) (eV) | ΔG (A to B) (eV) | B at equilibrium (%)
- C=C(O)NCc1ccc(N)cc1: CC(=O)NCc1ccc(N)cc1 | -1.065 | -1.093 | >99
- CC(O)=NCc1ccc(N)cc1: CC(=O)NCc1ccc(N)cc1 | -0.597 | -0.613 | >99
- C=C(O)CNS(=O)(=O)Cc1ccccc1: CC(=O)CNS(=O)(=O)Cc1ccccc1 | -0.592 | -0.609 | >99
- CC(O)=CNS(=O)(=O)Cc1ccccc1: CC(=O)CNS(=O)(=O)Cc1ccccc1 | -0.323 | -0.354 | >99
- N=C(O)C1=NC(=O)CS1: NC(=O)c1nc(O)cs1 | -0.602 | -0.615 | >99
- NC(=O)C1=NC(=O)CS1: NC(=O)c1nc(O)cs1 | -0.089 | -0.080 | 96
- N=C(O)c1nc(O)cs1: NC(=O)c1nc(O)cs1 | -0.568 | -0.588 | >99
- O=C(O)CC(=O)C(O)=CF: O=C(O)CC(=O)C(=O)CF | -0.154 | -0.182 | >99
- O=C(O)C=C(O)C(O)=CF: O=C(O)CC(=O)C(=O)CF | -0.044 | -0.111 | 99
- O=C(C=C(O)O)C(O)=CF: O=C(O)CC(=O)C(=O)CF | -0.325 | -0.399 | >99
- O=C(C=C(O)O)C(=O)CF: O=C(O)CC(=O)C(=O)CF | -0.167 | -0.224 | >99
- O=S(=O)(CC(F)(F)F)NC=[N+]([O-])O: O=[N+]([O-])CNS(=O)(=O)CC(F)(F)F | -0.556 | -0.536 | >99
- OC=C(Br)C=Cc1cccs1: O=CC(Br)C=Cc1cccs1 | -0.014 | -0.044 | 85
- COCC(=CO)Cc1ccc(F)cc1: COCC(C=O)Cc1ccc(F)cc1 | -0.255 | -0.264 | >99